**Reaction enthalpies from bond strengths, calculated (isolated molecules, 298.15 K, bond dissociation enthalpies in kcal/mol, machine-learned potential, ±0.6 kcal/mol)**

CS(=O)(=O)C=NC(=O)CCC(=O)O + C -> CC(=O)CCC(=O)O + CS(=O)(=O)C=N; broken C-N in CS(=O)(=O)C=NC(=O)CCC(=O)O 76.9, C-H in C 104.7; formed C-C in CC(=O)CCC(=O)O 86.1, N-H in CS(=O)(=O)C=N 90.4; ΔH 181.6 - 176.5 = 5.1 kcal/mol